Torsional profiles (calculated, gas phase, the rest relaxed at each angle, atoms numbered as in the SMILES, hydrogens last, from a machine-learned potential, ±0.1 kcal/mol)

N#Cc1ccc(CF)cc1:

C5-C6-C7-F8 angle (degrees)	relative energy (kcal/mol)
0	0.0
15	0.0
30	0.1
45	0.2
60	0.3
75	0.4
90	0.4
105	0.4
120	0.3
135	0.2
150	0.1
165	0.0
180	0.0
195	0.0
210	0.1
225	0.2
240	0.3
255	0.4
270	0.4
285	0.4
300	0.3
315	0.2
330	0.1
345	0.0

O=c1cc(O)oc2ccccc12:

C3-C4-O5-H14 angle (degrees)	relative energy (kcal/mol)
0	0.6
15	0.9
30	1.7
45	2.8
60	3.9
75	4.7
90	4.8
105	4.3
120	3.3
135	2.1
150	1.0
165	0.3
180	0.0
195	0.3
210	1.0
225	2.1
240	3.3
255	4.3
270	4.8
285	4.7
300	3.9
315	2.8
330	1.7
345	0.9

C#CCS(N)(=O)=O:

C2-C3-S4-N5 angle (degrees)	relative energy (kcal/mol)
0	4.2
15	3.6
30	2.1
45	0.6
60	0.0
75	0.6
90	1.9
105	3.5
120	4.3
135	4.0
150	2.8
165	1.5
180	1.0
195	1.5
210	2.8
225	4.0
240	4.3
255	3.5
270	1.9
285	0.6
300	0.0
315	0.6
330	2.1
345	3.6

CN(C)[C@@H]1CSCS1:

C1-N2-C4-C5 angle (degrees)	relative energy (kcal/mol)
0	6.3
15	5.5
30	3.5
45	2.3
60	2.3
75	4.7
90	6.3
105	8.8
120	10.5
135	9.2
150	6.0
165	2.3
180	0.4
195	0.0
210	1.8
225	3.2
240	5.4
255	6.3
270	5.1
285	3.8
300	3.0
315	3.2
330	4.2
345	5.5

Cc1ccc(CF)[nH]1:

C4-C5-C6-F7 angle (degrees)	relative energy (kcal/mol)
0	3.6
15	3.5
30	3.3
45	2.9
60	2.0
75	1.1
90	0.4
105	0.0
120	0.0
135	0.3
150	0.7
165	1.4
180	1.8
195	1.4
210	0.7
225	0.3
240	0.0
255	0.0
270	0.4
285	1.1
300	2.0
315	2.9
330	3.3
345	3.5

C=CC[C@@H]1C=N1:

C2-C3-C4-C5 angle (degrees)	relative energy (kcal/mol)
0	0.8
15	0.9
30	1.3
45	2.0
60	2.6
75	2.7
90	2.1
105	1.2
120	0.4
135	0.0
150	0.1
165	0.6
180	1.2
195	1.6
210	1.6
225	1.3
240	0.8
255	0.5
270	0.4
285	0.6
300	0.8
315	1.0
330	1.0
345	0.9